# Calculated conformers of c1nc(CCCc2cnns2)cs1 (isolated molecules, atoms numbered as in the SMILES, hydrogens last, from a machine-learned potential, ±0.004 eV)

conformer	shape	relative energy (eV)
1	N2-C3-C4-C5 56°; C3-C4-C5-C6 58°; C4-C5-C6-C7 57°; C5-C6-C7-C8 -117°	0.000
2	N2-C3-C4-C5 80°; C3-C4-C5-C6 -66°; C4-C5-C6-C7 -64°; C5-C6-C7-C8 95°	0.023
3	N2-C3-C4-C5 -71°; C3-C4-C5-C6 63°; C4-C5-C6-C7 62°; C5-C6-C7-C8 87°	0.033
4	N2-C3-C4-C5 62°; C3-C4-C5-C6 74°; C4-C5-C6-C7 -69°; C5-C6-C7-C8 -45°	0.053